Bond lengths and angles (calculated, gas phase, atoms numbered as in the SMILES, hydrogens last):

**OB(O)c1nc[nH]n1**

bond	length (Å)
O1-B2	1.360
B2-O3	1.362
B2-C4	1.563
C4:N5	1.375
N5:C6	1.312
C6:N7	1.346
N7:N8	1.344
N8:C4	1.331
O1-H9	0.957
O3-H10	0.957
C6-H11	1.076
N7-H12	1.003

angle	value (degrees)
O1-B2-O3	125.2
O1-B2-C4	117.2
O3-B2-C4	117.6
B2-C4-N5	124.1
B2-C4-N8	122.3
N5-C4-N8	113.6
C4-N5-C6	103.3
N5-C6-N7	110.0
C6-N7-N8	110.4
N7-N8-C4	102.7

**CC(C)CC(=O)OC(=O)CCF**

bond	length (Å)
C1-C2	1.523
C2-C3	1.523
C2-C4	1.526
C4-C5	1.503
C5=O6	1.190
C5-O7	1.406
O7-C8	1.362
C8=O9	1.197
C8-C10	1.505
C10-C11	1.510
C11-F12	1.389
C1-H13	1.089
C1-H14	1.092
C1-H15	1.090
C2-H16	1.091
C3-H17	1.089
C3-H18	1.092
C3-H19	1.089
C4-H20	1.092
C4-H21	1.091
C10-H22	1.086
C10-H23	1.092
C11-H24	1.088
C11-H25	1.087

angle	value (degrees)
C1-C2-C3	110.8
C1-C2-C4	109.3
C3-C2-C4	111.1
C2-C4-C5	112.2
C4-C5-O6	126.2
C4-C5-O7	116.4
O6-C5-O7	117.1
C5-O7-C8	120.6
O7-C8-O9	124.0
O7-C8-C10	110.5
O9-C8-C10	125.5
C8-C10-C11	112.0
C10-C11-F12	108.8

**CC(=O)[C@H]1C(=O)OC[C@@H]1C1CCC1**

bond	length (Å)
C1-C2	1.500
C2=O3	1.210
C2-C4	1.529
C4-C5	1.528
C5=O6	1.197
C5-O7	1.346
O7-C8	1.443
C8-C9	1.528
C9-C10	1.514
C10-C11	1.546
C11-C12	1.545
C12-C13	1.544
C9-C4	1.521
C13-C10	1.547
C1-H14	1.091
C1-H15	1.090
C1-H16	1.085
C4-H17	1.090
C8-H18	1.087
C8-H19	1.088
C9-H20	1.090
C10-H21	1.094
C11-H22	1.091
C11-H23	1.088
C12-H24	1.088
C12-H25	1.087
C13-H26	1.088
C13-H27	1.091

angle	value (degrees)
C1-C2-O3	123.4
C1-C2-C4	115.8
O3-C2-C4	120.8
C2-C4-C5	107.9
C2-C4-C9	114.1
C5-C4-C9	103.3
C4-C5-O6	127.4
C4-C5-O7	109.4
O6-C5-O7	123.2
C5-O7-C8	110.6
O7-C8-C9	105.8
C8-C9-C10	111.9
C8-C9-C4	101.6
C10-C9-C4	111.5

**COC(=O)n1nnnc1C#N**

bond	length (Å)
C1-O2	1.443
O2-C3	1.311
C3=O4	1.194
C3-N5	1.427
N5:N6	1.353
N6:N7	1.281
N7:N8	1.365
N8:C9	1.309
C9-C10	1.423
C10#N11	1.156
C9:N5	1.357
C1-H12	1.086
C1-H13	1.086
C1-H14	1.082

angle	value (degrees)
C1-O2-C3	113.7
O2-C3-O4	129.0
O2-C3-N5	110.1
O4-C3-N5	121.0
C3-N5-N6	124.4
C3-N5-C9	128.2
N6-N5-C9	107.4
N5-N6-N7	106.6
N6-N7-N8	111.6
N7-N8-C9	105.4
N8-C9-C10	125.0
N8-C9-N5	109.0
C10-C9-N5	126.0
C9-C10-N11	177.5